## Conformers of CS(=O)(=O)[C@H]1CCC[C@H]2CNCN(C(F)(F)F)C[C@H]2C1 (calculated, gas phase, atoms numbered as in the SMILES, hydrogens last, ±0.4 kJ/mol)

conformer,shape,relative energy (kJ/mol)
1,C1-S2-C5-C6 171°; C12-N13-C14-F15 169°,0.0
2,C1-S2-C5-C6 58°; C12-N13-C14-F15 170°,3.4
3,C1-S2-C5-C6 -73°; C12-N13-C14-F15 170°,5.2
4,C1-S2-C5-C6 56°; C12-N13-C14-F15 -175°,6.6
5,C1-S2-C5-C6 56°; C12-N13-C14-F15 -70°,7.6